**Bonds broken and formed (calculated, gas phase, 298.15 K, bond dissociation enthalpies in kJ/mol, ±1.9 kJ/mol)**

CP(C)C=CCCl + O → CP(C)C=C(O)CCl + [H][H]: ΔH 46 kJ/mol
  broken: C-H in CP(C)C=CCCl 449, O-H in O 496
  formed: C-O in CP(C)C=C(O)CCl 464, H-H in [H][H] 435